## Conformers, computed (isolated molecules, atoms numbered as in the SMILES, hydrogens last, ±0.1 kcal/mol)

### CP(C)[C@H]1C[C@@H]2CCNC[C@H]2N[C@H](OC(F)(F)F)C1

| conformer | shape | energy above the lowest (kcal/mol) |
| --- | --- | --- |
| 1 | C1-P2-C4-C5 174°; N12-C13-O14-C15 89°; C13-O14-C15-F16 -55°; C5 on C6 equatorial; N12 on C11 equatorial | 0.00 |
| 2 | C1-P2-C4-C5 -79°; N12-C13-O14-C15 90°; C13-O14-C15-F16 65°; C5 on C6 equatorial; N12 on C11 equatorial | 0.46 |
| 3 | C1-P2-C4-C5 60°; N12-C13-O14-C15 88°; C13-O14-C15-F16 64°; C5 on C6 equatorial; N12 on C11 equatorial | 0.89 |
| 4 | C1-P2-C4-C5 -78°; N12-C13-O14-C15 168°; C13-O14-C15-F16 84°; C5 on C6 equatorial; N12 on C11 equatorial | 2.08 |
| 5 | C1-P2-C4-C5 61°; N12-C13-O14-C15 172°; C13-O14-C15-F16 -38°; C5 on C6 equatorial; N12 on C11 equatorial | 2.57 |

### CP(C)[C@H]1C[C@H](S)[C@H]2CN(C(N)=O)C[C@H](N)[C@@H]21

| conformer | shape | energy above the lowest (kcal/mol) |
| --- | --- | --- |
| 1 | C1-P2-C4-C5 161°; C5-C6-S7-H28 72°; C9-N10-C11-N12 24°; N10-C11-N12-H32 31°; C14-C15-N16-H37 25°; hydrogen bond N16-H···O13 2.29 Å | 0.00 |
| 2 | C1-P2-C4-C5 70°; C5-C6-S7-H28 69°; C9-N10-C11-N12 19°; N10-C11-N12-H32 34°; C14-C15-N16-H37 -48° | 0.50 |
| 3 | C1-P2-C4-C5 -45°; C5-C6-S7-H28 -58°; C9-N10-C11-N12 176°; N10-C11-N12-H32 34°; C14-C15-N16-H37 -40° | 1.62 |
| 4 | C1-P2-C4-C5 53°; C5-C6-S7-H28 -67°; C9-N10-C11-N12 -174°; N10-C11-N12-H32 -39°; C14-C15-N16-H37 157° | 1.73 |
| 5 | C1-P2-C4-C5 -89°; C5-C6-S7-H28 -62°; C9-N10-C11-N12 -164°; N10-C11-N12-H32 174°; C14-C15-N16-H37 -76° | 2.15 |

### CP(C)[C@H]1C[C@H](S)[C@H]2CN(C(N)=O)C[C@@H](N)[C@H]21

| conformer | shape | energy above the lowest (kcal/mol) |
| --- | --- | --- |
| 1 | C1-P2-C4-C5 167°; C5-C6-S7-H28 -56°; C9-N10-C11-N12 177°; N10-C11-N12-H32 39°; C14-C15-N16-H37 -42° | 0.00 |
| 2 | C1-P2-C4-C5 169°; C5-C6-S7-H28 159°; C9-N10-C11-N12 -22°; N10-C11-N12-H32 -38°; C14-C15-N16-H37 166°; hydrogen bond N16-H···O13 2.29 Å | 1.99 |
| 3 | C1-P2-C4-C5 167°; C5-C6-S7-H28 64°; C9-N10-C11-N12 -175°; N10-C11-N12-H32 -32°; C14-C15-N16-H37 -48° | 2.93 |
| 4 | C1-P2-C4-C5 59°; C5-C6-S7-H28 75°; C9-N10-C11-N12 171°; N10-C11-N12-H32 -41°; C14-C15-N16-H37 -174° | 4.04 |

### CP(C)[C@H]1C[C@H](SCS(N)(=O)=O)C[C@H]2SCC[C@@H]21

| conformer | shape | energy above the lowest (kcal/mol) |
| --- | --- | --- |
| 1 | C1-P2-C4-C5 150°; C5-C6-S7-C8 76°; C6-S7-C8-S9 84°; S7-C8-S9-N10 60°; C8-S9-N10-H31 -101°; P2 on C4 equatorial; S7 on C6 axial; S15 on C14 equatorial; C17 on C18 equatorial | 0.00 |
| 2 | C1-P2-C4-C5 151°; C5-C6-S7-C8 158°; C6-S7-C8-S9 -84°; S7-C8-S9-N10 -60°; C8-S9-N10-H31 101°; P2 on C4 equatorial; S7 on C6 axial; S15 on C14 equatorial; C17 on C18 equatorial | 0.04 |
| 3 | C1-P2-C4-C5 51°; C5-C6-S7-C8 115°; C6-S7-C8-S9 -78°; S7-C8-S9-N10 -55°; C8-S9-N10-H31 58°; P2 on C4 equatorial; S7 on C6 axial; S15 on C14 equatorial; C17 on C18 equatorial | 0.33 |
| 4 | C1-P2-C4-C5 -51°; C5-C6-S7-C8 115°; C6-S7-C8-S9 78°; S7-C8-S9-N10 57°; C8-S9-N10-H31 -60°; P2 on C4 equatorial; S7 on C6 axial; S15 on C14 equatorial; C17 on C18 equatorial | 0.81 |
| 5 | C1-P2-C4-C5 56°; C5-C6-S7-C8 108°; C6-S7-C8-S9 -75°; S7-C8-S9-N10 -176°; C8-S9-N10-H31 -117°; P2 on C4 equatorial; S7 on C6 axial; S15 on C14 equatorial; C17 on C18 equatorial | 1.51 |

### CP(C)[C@H]1C[C@@H](SCS(N)(=O)=O)C[C@H]2SCC[C@H]21

| conformer | shape | energy above the lowest (kcal/mol) |
| --- | --- | --- |
| 1 | C1-P2-C4-C5 -33°; C5-C6-S7-C8 -72°; C6-S7-C8-S9 -80°; S7-C8-S9-N10 -55°; C8-S9-N10-H31 -73°; P2 on C4 equatorial; S7 on C6 equatorial; S15 on C14 equatorial; C17 on C18 axial | 0.00 |
| 2 | C1-P2-C4-C5 68°; C5-C6-S7-C8 175°; C6-S7-C8-S9 74°; S7-C8-S9-N10 61°; C8-S9-N10-H31 131°; P2 on C4 equatorial; S7 on C6 equatorial; S15 on C14 equatorial; C17 on C18 axial | 0.53 |
| 3 | C1-P2-C4-C5 72°; C5-C6-S7-C8 -53°; C6-S7-C8-S9 -66°; S7-C8-S9-N10 -176°; C8-S9-N10-H31 116°; P2 on C4 equatorial; S7 on C6 equatorial; S15 on C14 equatorial; C17 on C18 axial | 0.55 |
| 4 | C1-P2-C4-C5 175°; C5-C6-S7-C8 -106°; C6-S7-C8-S9 73°; S7-C8-S9-N10 176°; C8-S9-N10-H31 117°; P2 on C4 equatorial; S7 on C6 equatorial; S15 on C14 equatorial; C17 on C18 axial | 1.12 |

### CP(C)[C@H]1C[C@]1(C)S

| conformer | shape | energy above the lowest (kcal/mol) |
| --- | --- | --- |
| 1 | C1-P2-C4-C5 95°; C5-C6-S8-H21 81° | 0.00 |
| 2 | C1-P2-C4-C5 94°; C5-C6-S8-H21 -148° | 0.00 |
| 3 | C1-P2-C4-C5 96°; C5-C6-S8-H21 -33° | 1.95 |
| 4 | C1-P2-C4-C5 -140°; C5-C6-S8-H21 -148° | 4.77 |
| 5 | C1-P2-C4-C5 -145°; C5-C6-S8-H21 -41° | 6.67 |